Heats of reaction, computed (isolated molecules, 298.15 K, ±0.6 kcal/mol):

| reaction | ΔH (kcal/mol) | ΔG (kcal/mol) |
| --- | --- | --- |
| COC(F)CCC(C)=O + ClCl ⇌ CC(=O)CCC(F)OCCl + Cl | -31.3 | -30.1 |
| COC(F)CCC(C)=O + CO ⇌ COC(F)CCC(C)(O)OC | -7.8 | 6.1 |
| COC(F)CCC(C)=O + NO ⇌ COC(F)CCC(C)=NO + O | -9.7 | -8.1 |
| COC(F)CCC(C)=O + ClCl ⇌ COC(F)CC(Cl)C(C)=O + Cl | -26.9 | -26.3 |
| COC(F)CCC(C)=O + CN ⇌ CN=C(C)CCC(F)OC + O | 0.0 | 1.2 |
| COC(F)CCC(C)=O + [H][H] ⇌ COC(F)CCC(C)O | -13.6 | -3.7 |
| COC(F)CCC(C)=O + O ⇌ COC(F)CCC(C)(O)O | -4.2 | 7.9 |
| COC(F)CCC(C)=O + C ⇌ CCC(C)=O + COC(C)F | 2.9 | 0.4 |
| COCC(C)F + C ⇌ CCF + CCOC | 5.5 | 3.6 |
| COCC(C)F + ClCl ⇌ COC(Cl)C(C)F + Cl | -33.5 | -32.6 |
| COCC(C)F + C ⇌ CC(C)F + COC | 3.9 | 2.6 |
| COCC(C)F + ClCl ⇌ COCC(C)(F)Cl + Cl | -32.0 | -31.1 |
| COCC(F)C1CO1 + O ⇌ COCC(F)C(O)CO | -24.7 | -13.7 |
| COCC(F)C1CO1 + C ⇌ CC1CO1 + COCCF | 4.8 | 2.7 |
| COCC(F)C1CO1 + ClCl ⇌ COC(Cl)C(F)C1CO1 + Cl | -32.9 | -32.1 |
| COCC(F)C1CO1 + C ⇌ CCOC + FCC1CO1 | 5.8 | 3.5 |
| COCC(F)C1CO1 + ClCl ⇌ COCC(F)(Cl)C1CO1 + Cl | -31.1 | -30.2 |